**Tautomers, calculated (gas phase, 298.15 K, machine-learned potential, ±0.02 eV)**

tautomer A,tautomer B,ΔH (A to B) (eV),ΔG (A to B) (eV)
OC=C1Cc2ccccc2S1,O=CC1Cc2ccccc2S1,-0.325,-0.311